Calculated vibrations of O=C(Br)CCCl, C3H4BrClO (isolated molecules, harmonic)

Vibrational wavenumbers, cm⁻¹: 76, 89, 114, 241, 330, 367, 484, 681, 769, 832, 975, 1014, 1082, 1165, 1277, 1304, 1372, 1458, 1502, 1849, 3071, 3108, 3116, 3172
Zero-point energy: 42.1 kcal/mol
Entropy at 298.15 K (vibrations below 60 cm^-1 counted as 60): 367.2 J/(mol K)
Rotational constants (GHz): 5.533, 0.601, 0.545